Calculated heats of reaction (gas phase, 298.15 K, ±0.5 kcal/mol):

{"reaction": "O=P(O)(O)CCCl + O → O=P(O)(O)CCO + Cl", "type": "exchange of chlorine for hydroxyl", "reaction_enthalpy_kcal_per_mol": 3.4, "gibbs_energy_of_reaction_kcal_per_mol": 4.4, "log10_k": -3.2}
{"reaction": "O=P(O)(O)CCO + C → CCO + CP(=O)(O)O", "type": "exchange of groups with methane", "reaction_enthalpy_kcal_per_mol": 3.0, "gibbs_energy_of_reaction_kcal_per_mol": -0.5, "log10_k": 0.3}